**Calculated proton affinities of CSC1CCCCC1 (methylthiocyclohexane) (isolated molecules, 298.15 K, from a machine-learned potential, ±0.5 kcal/mol)**

{"ion_formed": "C[SH+]C1CCCCC1", "atom": "S", "proton_affinity_kcal_per_mol": 206.8}